## Calculated conformers (gas phase, atoms numbered as in the SMILES, hydrogens last, ±0.4 kJ/mol)

### O=C(Nc1cncc(F)n1)[C@H]1C[C@H]2CCCO[C@H]21

conformer: shape | ΔE (kJ/mol)
1: O1-C2-N3-C4 -1°; C2-N3-C4-C5 0°; O1-C2-C11-C12 85°; hydrogen bond N3-H···O17 1.86 Å | 0.0
2: O1-C2-N3-C4 -4°; C2-N3-C4-C5 13°; O1-C2-C11-C12 19° | 5.9
3: O1-C2-N3-C4 2°; C2-N3-C4-C5 1°; O1-C2-C11-C12 -175°; C12 on C13 axial; C11 on C18 axial | 10.0
4: O1-C2-N3-C4 -2°; C2-N3-C4-C5 2°; O1-C2-C11-C12 91°; hydrogen bond N3-H···O17 1.86 Å | 12.0
5: O1-C2-N3-C4 -7°; C2-N3-C4-C5 9°; O1-C2-C11-C12 6° | 14.2

### O=C(Nc1cncc(F)n1)[C@H]1C[C@H]2CCCO[C@@H]21

1: O1-C2-N3-C4 2°; C2-N3-C4-C5 -1°; O1-C2-C11-C12 24°; C12 on C13 equatorial; C11 on C18 equatorial | 0.0
2: O1-C2-N3-C4 -1°; C2-N3-C4-C5 2°; O1-C2-C11-C12 -40°; C12 on C13 equatorial; C11 on C18 equatorial | 1.9
3: O1-C2-N3-C4 -1°; C2-N3-C4-C5 0°; O1-C2-C11-C12 -44°; C12 on C13 equatorial; C11 on C18 equatorial | 1.9
4: O1-C2-N3-C4 1°; C2-N3-C4-C5 2°; O1-C2-C11-C12 169°; C12 on C13 equatorial; C11 on C18 equatorial | 13.2
5: O1-C2-N3-C4 1°; C2-N3-C4-C5 0°; O1-C2-C11-C12 21° | 16.4

### O=C(Nc1cncc(F)n1)[C@H]1C[C@@H]2CCCO[C@H]21

1: O1-C2-N3-C4 0°; C2-N3-C4-C5 5°; O1-C2-C11-C12 59°; C12 on C13 equatorial; C11 on C18 equatorial; hydrogen bond N3-H···O17 1.94 Å | 0.0
2: O1-C2-N3-C4 0°; C2-N3-C4-C5 5°; O1-C2-C11-C12 55°; hydrogen bond N3-H···O17 1.91 Å | 13.8
3: O1-C2-N3-C4 -173°; C2-N3-C4-C5 154°; O1-C2-C11-C12 11°; C12 on C13 equatorial; C11 on C18 equatorial | 20.7

### CN(C[C@H]1CC[C@H]1Sc1ccccc1)c1ccoc1

1: C1-N2-C3-C4 -73°; N2-C3-C4-C5 -174°; C6-C7-S8-C9 172°; C7-S8-C9-C10 -153°; C1-N2-C15-C16 180° | 0.0
2: C1-N2-C3-C4 -152°; N2-C3-C4-C5 80°; C6-C7-S8-C9 165°; C7-S8-C9-C10 39°; C1-N2-C15-C16 56° | 2.0
3: C1-N2-C3-C4 -59°; N2-C3-C4-C5 -177°; C6-C7-S8-C9 178°; C7-S8-C9-C10 -132°; C1-N2-C15-C16 47° | 4.2
4: C1-N2-C3-C4 58°; N2-C3-C4-C5 72°; C6-C7-S8-C9 179°; C7-S8-C9-C10 -121°; C1-N2-C15-C16 -180° | 7.7

### C=COB(O)c1nnc(Cc2nn[nH]n2)c(C#N)n1

1: C1-C2-O3-B4 -178°; C2-O3-B4-O5 0°; O3-B4-O5-H23 180°; O3-B4-C6-N7 -180°; N8-C9-C10-C11 -12°; hydrogen bond O5-H···N7 2.26 Å | 0.0
2: C1-C2-O3-B4 179°; C2-O3-B4-O5 -1°; O3-B4-O5-H23 180°; O3-B4-C6-N7 1°; N8-C9-C10-C11 105°; hydrogen bond O5-H···N19 2.29 Å | 0.0
3: C1-C2-O3-B4 179°; C2-O3-B4-O5 0°; O3-B4-O5-H23 -180°; O3-B4-C6-N7 -1°; N8-C9-C10-C11 -109°; hydrogen bond O5-H···N19 2.29 Å | 0.0
4: C1-C2-O3-B4 -178°; C2-O3-B4-O5 0°; O3-B4-O5-H23 180°; O3-B4-C6-N7 1°; N8-C9-C10-C11 -123°; hydrogen bond O5-H···N19 2.29 Å | 0.1

### FC/C=C/c1cccc(-c2ccncc2)c1

1: F1-C2-C3-C4 121°; C3-C4-C5-C6 -171°; C8-C9-C10-C11 -141° | 0.0
2: F1-C2-C3-C4 121°; C3-C4-C5-C6 -14°; C8-C9-C10-C11 -144° | 0.2
3: F1-C2-C3-C4 0°; C3-C4-C5-C6 -12°; C8-C9-C10-C11 143° | 0.5
4: F1-C2-C3-C4 -1°; C3-C4-C5-C6 164°; C8-C9-C10-C11 -143° | 0.5